Computed positions (Å) and forces (eV/Å, ±0.009), distorted molecules. Atoms in the order of the SMILES, hydrogens last

NC/C=N\C(=O)Cc1ccco1:

Energy above the relaxed shape: 5.699 eV

22
positions, forces
N -0.573 -1.786 1.579 1.418 3.433 -0.183
C 0.887 -1.160 1.450 -4.074 -4.852 8.398
C 1.391 -1.458 0.280 5.780 -1.794 -12.125
N 1.951 -0.617 -0.626 -1.304 -1.892 2.761
C 2.082 0.803 -0.311 -5.678 -5.604 -5.515
O 2.865 1.211 0.373 6.297 3.700 5.706
C 1.109 1.519 -1.147 -3.646 4.980 3.228
C -0.408 1.215 -0.657 3.211 -4.605 -12.584
C -1.329 0.488 -1.570 -1.226 3.673 9.971
C -2.537 0.392 -0.634 4.491 1.478 -0.931
C -2.103 1.026 0.556 -2.380 -4.073 -7.514
O -0.923 1.468 0.403 1.725 3.439 7.171
H -1.103 -1.301 0.821 0.288 -1.483 0.632
H -0.439 -2.758 1.533 -0.450 -1.339 -0.792
H 0.738 -0.226 1.798 0.241 3.294 0.563
H 1.448 -1.785 2.289 -0.812 1.431 -1.459
H 1.484 -2.673 -0.264 -0.682 3.548 2.369
H 1.231 1.482 -2.218 -0.230 -0.340 -0.005
H 1.109 2.677 -0.757 0.763 -2.354 -1.356
H -1.235 0.091 -2.455 0.808 -1.765 -4.487
H -3.438 0.022 -1.014 -1.321 -0.502 0.396
H -2.654 1.212 1.304 -3.219 1.625 5.757

O=C(O)CC/N=C/Br:

Energy above the relaxed shape: 1.570 eV

14
positions, forces
O 0.560 0.793 -1.498 -0.004 -0.011 -0.081
C 0.836 1.138 -0.379 -0.051 -0.025 0.106
O 1.958 1.821 -0.082 0.011 -0.012 -0.022
C -0.011 0.900 0.841 -0.105 0.746 0.073
C -1.074 -0.153 0.593 -1.173 2.781 1.139
N -0.438 -1.353 0.742 1.096 -6.672 -7.900
C -0.463 -2.025 -0.602 0.777 1.821 6.126
Br 0.348 -3.715 -0.856 -0.272 0.653 0.284
H 2.428 1.949 -0.916 -0.005 -0.002 0.009
H 0.634 0.618 1.672 -0.052 -0.011 -0.019
H -0.474 1.855 1.102 0.079 0.075 -0.023
H -1.762 -0.172 1.437 -0.399 0.719 0.062
H -1.634 0.091 -0.313 0.143 -0.359 -0.130
H -0.904 -1.635 -1.516 -0.048 0.296 0.376